Tautomeric equilibria, calculated (gas phase, 298.15 K, from a machine-learned potential, ±1.4 kJ/mol)

tautomer A,tautomer B,ΔH (A to B) (kJ/mol),ΔG (A to B) (kJ/mol)
O=[N+]([O-])NC=C(O)O,O=C(O)CN[N+](=O)[O-],-106.0,-103.4
O=CNC=C(O)O,O=CNCC(=O)O,-81.7,-86.6
O=C(O)CN=CO,O=CNCC(=O)O,-56.3,-57.5
OC=NC=C(O)O,O=CNCC(=O)O,-128.0,-129.4
C#CC(N)=C(O)O,C#CC(N)C(=O)O,-55.5,-57.1
C#CC(=N)C(O)O,C#CC(N)C(=O)O,-70.5,-70.7
C=CC=C(N)C(O)O,C=CCC(N)C(=O)O,-81.3,-81.2
C=CCC(N)=C(O)O,C=CCC(N)C(=O)O,-88.7,-85.8
C=CCC(=N)C(O)O,C=CCC(N)C(=O)O,-80.9,-77.5